**Reaction enthalpies from bond strengths, calculated (isolated molecules, 298.15 K, bond dissociation enthalpies in kcal/mol, from a machine-learned potential, ±0.5 kcal/mol)**

CCc1ccncc1Br + hydrogen peroxide (OO) -> CC(O)c1ccncc1Br + water (O); broken C-H in CCc1ccncc1Br 88.3, O-O in hydrogen peroxide (OO) 50.1; formed C-O in CC(O)c1ccncc1Br 83.7, H-O in water (O) 118.6; ΔH 138.4 - 202.3 = -63.9 kcal/mol